Calculated geometry and vibrations (gas phase, Å, at the energy minimum)

N[C@@](O)(Cl)Cc1ccc([N+](=O)[O-])cc1, C8H9ClN2O3:

Vibrational wavenumbers, cm⁻¹: 35, 51, 56, 84, 144, 198, 243, 269, 304, 323, 339, 366, 392, 409, 422, 448, 480, 529, 567, 582, 641, 669, 711, 763, 808, 830, 855, 862, 879, 905, 968, 989, 1000, 1037, 1060, 1122, 1134, 1200, 1204, 1208, 1234, 1303, 1336, 1346, 1386, 1392, 1420, 1449, 1482, 1536, 1586, 1650, 1653, 1656, 3064, 3122, 3190, 3203, 3235, 3236, 3538, 3634, 3833
Zero-point energy: 4.685 eV
Entropy at 298.15 K (vibrations below 60 cm^-1 counted as 60): 476.5 J/(mol K)
Rotational constants (GHz): 1.564, 0.282, 0.260

23
N[C@@](O)(Cl)Cc1ccc([N+](=O)[O-])cc1 C8H9ClN2O3
N 1.561 -0.430 -2.206
C 0.803 0.740 -2.333
O 1.427 1.526 -3.280
Cl -0.936 0.398 -2.987
C 0.624 1.468 -1.000
C 0.083 0.614 0.112
C -1.290 0.528 0.349
C -1.788 -0.274 1.365
C -0.891 -0.989 2.143
N -1.410 -1.837 3.224
O -0.598 -2.456 3.896
O -2.620 -1.872 3.385
C 0.478 -0.925 1.942
C 0.957 -0.115 0.921
H 1.713 -0.858 -3.108
H 1.136 -1.089 -1.572
H 0.812 2.210 -3.557
H -0.023 2.326 -1.172
H 1.618 1.832 -0.740
H -1.974 1.090 -0.272
H -2.846 -0.350 1.563
H 1.140 -1.493 2.577
H 2.023 -0.045 0.751

N[C@@](O)(F)C[C@H]1CO1, C4H8FNO2:

Vibrational wavenumbers, cm⁻¹: 74, 129, 188, 262, 326, 349, 387, 458, 476, 532, 544, 645, 783, 789, 843, 882, 927, 953, 992, 1101, 1104, 1137, 1164, 1180, 1204, 1251, 1292, 1336, 1401, 1450, 1474, 1500, 1534, 1655, 3069, 3121, 3126, 3173, 3219, 3528, 3624, 3746
Zero-point energy: 3.529 eV
Entropy at 298.15 K (vibrations below 60 cm^-1 counted as 60): 365.7 J/(mol K)
Rotational constants (GHz): 4.234, 1.345, 1.312

16
N[C@@](O)(F)C[C@H]1CO1 C4H8FNO2
N -0.009 0.425 -2.460
C 0.431 0.411 -1.116
O 1.524 -0.409 -1.049
F 0.832 1.712 -0.716
C -0.681 0.018 -0.154
C -0.249 0.158 1.277
C -0.445 -0.923 2.239
O 0.848 -0.697 1.664
H -0.604 1.223 -2.629
H 0.795 0.479 -3.071
H 1.644 -0.681 -0.131
H -0.957 -1.011 -0.377
H -1.546 0.656 -0.338
H -0.145 1.167 1.652
H -0.933 -1.833 1.914
H -0.507 -0.695 3.294

N[C@@](O)(F)CCO, C3H8FNO2:

Vibrational wavenumbers, cm⁻¹: 78, 204, 241, 268, 287, 334, 390, 470, 486, 528, 606, 631, 758, 835, 885, 936, 973, 1079, 1102, 1121, 1176, 1231, 1270, 1307, 1384, 1408, 1455, 1469, 1516, 1530, 1655, 3041, 3070, 3095, 3128, 3528, 3623, 3713, 3865
Zero-point energy: 3.389 eV
Entropy at 298.15 K (vibrations below 60 cm^-1 counted as 60): 354.5 J/(mol K)
Rotational constants (GHz): 4.388, 1.908, 1.805

15
N[C@@](O)(F)CCO C3H8FNO2
N 1.542 0.884 -1.384
C 0.426 0.683 -0.537
O 0.518 1.585 0.487
F -0.778 0.952 -1.246
C 0.317 -0.764 -0.082
C -0.958 -1.063 0.674
O -0.972 -0.251 1.854
H 1.691 1.877 -1.504
H 1.376 0.466 -2.288
H -0.060 1.273 1.196
H 1.186 -0.980 0.537
H 0.361 -1.406 -0.962
H -0.983 -2.118 0.950
H -1.824 -0.836 0.051
H -1.840 -0.304 2.256

N[C@@](O)(F)C[N+](=O)[O-], C2H5FN2O3:

Vibrational wavenumbers, cm⁻¹: 61, 110, 202, 267, 343, 358, 425, 472, 520, 568, 597, 648, 776, 813, 841, 947, 953, 1058, 1120, 1197, 1230, 1341, 1394, 1423, 1465, 1489, 1622, 1656, 3120, 3198, 3535, 3631, 3722
Zero-point energy: 2.548 eV
Entropy at 298.15 K (vibrations below 60 cm^-1 counted as 60): 363.6 J/(mol K)
Rotational constants (GHz): 3.878, 1.515, 1.379

13
N[C@@](O)(F)C[N+](=O)[O-] C2H5FN2O3
N 1.181 -1.316 0.704
C 0.483 -0.108 0.487
O -0.098 0.261 1.662
F 1.347 0.916 0.062
C -0.496 -0.298 -0.669
N -1.132 0.995 -1.054
O -1.156 1.290 -2.231
O -1.614 1.670 -0.147
H 1.596 -1.300 1.625
H 1.904 -1.442 0.011
H -0.727 0.968 1.461
H 0.008 -0.672 -1.551
H -1.295 -0.965 -0.360

N[C@@](O)(F)Cc1ccc(Cl)cc1, C8H9ClFNO:

Vibrational wavenumbers, cm⁻¹: 44, 58, 74, 154, 229, 238, 310, 321, 329, 366, 400, 418, 435, 490, 508, 533, 611, 643, 688, 740, 789, 821, 844, 846, 863, 912, 968, 985, 1008, 1037, 1078, 1120, 1123, 1172, 1199, 1226, 1235, 1311, 1326, 1341, 1398, 1439, 1457, 1484, 1532, 1620, 1648, 1657, 3067, 3129, 3181, 3195, 3213, 3215, 3532, 3628, 3807
Zero-point energy: 4.401 eV
Entropy at 298.15 K (vibrations below 60 cm^-1 counted as 60): 440.4 J/(mol K)
Rotational constants (GHz): 2.396, 0.360, 0.345

21
N[C@@](O)(F)Cc1ccc(Cl)cc1 C8H9ClFNO
N -2.746 1.815 0.867
C -1.854 0.799 0.465
O -1.907 -0.185 1.424
F -2.266 0.215 -0.756
C -0.451 1.345 0.218
C 0.534 0.260 -0.114
C 0.669 -0.218 -1.418
C 1.551 -1.248 -1.715
C 2.307 -1.809 -0.694
Cl 3.409 -3.094 -1.057
C 2.194 -1.355 0.612
C 1.306 -0.321 0.892
H -3.643 1.408 1.096
H -2.868 2.494 0.130
H -1.307 -0.887 1.155
H -0.152 1.869 1.123
H -0.511 2.071 -0.593
H 0.070 0.214 -2.208
H 1.654 -1.617 -2.725
H 2.792 -1.801 1.392
H 1.218 0.042 1.908

N[C@@](O)(F)Cc1ccccc1, C8H10FNO:

Vibrational wavenumbers, cm⁻¹: 46, 81, 90, 232, 248, 289, 334, 369, 398, 414, 482, 489, 522, 576, 629, 648, 714, 757, 801, 832, 853, 864, 907, 940, 991, 1006, 1009, 1019, 1051, 1079, 1104, 1170, 1176, 1201, 1226, 1236, 1323, 1336, 1364, 1399, 1460, 1484, 1489, 1534, 1632, 1655, 1657, 3066, 3127, 3173, 3183, 3191, 3199, 3209, 3531, 3626, 3800
Zero-point energy: 4.663 eV
Entropy at 298.15 K (vibrations below 60 cm^-1 counted as 60): 410.4 J/(mol K)
Rotational constants (GHz): 2.566, 0.688, 0.625

21
N[C@@](O)(F)Cc1ccccc1 C8H10FNO
N -0.744 3.015 -1.321
C -0.547 1.635 -1.097
O -1.781 1.034 -1.172
F 0.257 1.068 -2.113
C 0.187 1.376 0.216
C 0.318 -0.090 0.518
C 1.377 -0.839 0.003
C 1.468 -2.202 0.253
C 0.496 -2.839 1.020
C -0.563 -2.104 1.538
C -0.649 -0.737 1.289
H -1.295 3.146 -2.159
H 0.143 3.483 -1.433
H -1.660 0.097 -0.986
H 1.169 1.844 0.146
H -0.377 1.881 0.997
H 2.126 -0.348 -0.603
H 2.295 -2.767 -0.151
H 0.567 -3.900 1.213
H -1.318 -2.591 2.139
H -1.469 -0.164 1.702